Enthalpies of isomers of C11H12O (calculated, isolated molecules, 298.15 K, from a machine-learned potential, ±0.9 kJ/mol)

| isomer | enthalpy above the lowest of these (kJ/mol) |
| --- | --- |
| C=C/C(=C\c1ccco1)C1CC1 | 1 |
| C=C/C(=C/c1ccco1)C1CC1 | 0 |